## Geometry (computed, isolated molecules, Å, at the energy minimum)

37
C12H19N3O3
C -1.433 -0.300 -1.478
C 0.210 -0.154 0.604
H -0.823 2.344 3.813
C 1.237 -1.193 0.813
H 0.124 1.695 -0.486
H 0.082 0.370 3.999
H 2.440 2.435 -0.078
H 2.797 0.941 0.788
H -0.760 -1.907 -0.230
C -0.991 -0.847 -0.123
H -1.712 0.749 -1.378
H 0.293 1.555 -2.634
C -0.443 -0.466 -2.640
C 0.697 0.539 -2.564
H -1.992 1.030 3.955
H 0.425 -1.179 3.234
O -1.718 1.691 0.930
H 1.391 0.386 -3.389
N 2.026 -2.027 0.951
C 0.095 -1.861 -2.729
O 0.259 -3.896 -3.556
H -0.986 -0.271 -3.568
N -0.357 -2.637 -3.632
H -1.841 -0.784 0.552
C -1.193 1.292 1.961
H 1.640 2.112 1.463
H -2.440 2.526 3.115
O 1.471 0.410 -1.385
C 2.010 1.656 0.546
C -1.634 1.826 3.304
C 0.506 -0.099 3.122
N -0.206 0.350 1.934
H -2.341 -0.845 -1.740
H 0.862 -2.203 -2.036
C 0.896 0.973 -0.222
H -0.153 -4.372 -4.279
H 1.563 0.161 3.065
SMILES: CC(=O)N(C)[C@@]1(C#N)CC[C@H](/C=N/O)CO[C@@H]1C

36
C12H18N4O2
C -2.176 0.957 -0.537
H -3.768 1.723 -1.671
H -0.071 0.329 -2.374
H 2.281 2.106 1.242
N -1.677 -0.065 0.219
C -0.321 1.299 1.638
C 1.647 -0.843 1.716
H -0.066 -2.883 -3.101
H -3.394 -1.229 0.073
N 1.328 1.583 -0.605
H 1.847 -0.000 2.381
H 3.107 2.631 -0.230
H -0.024 -1.999 1.047
H 0.599 2.280 -0.539
H -0.363 -1.145 2.569
C -0.326 0.110 0.763
H -1.895 -2.120 -0.199
O -0.225 -1.939 -3.045
C 0.323 -0.348 -1.621
H -2.369 -1.626 1.439
H 2.181 -1.709 2.103
H 3.952 0.345 0.943
C 2.051 -0.506 0.279
N 0.341 -1.608 -1.799
C 2.515 1.830 0.208
H -4.310 0.668 -0.355
N -0.277 2.176 2.391
O -1.512 1.965 -0.734
C -2.365 -1.333 0.392
C 0.150 -1.083 1.611
H -3.601 -0.036 -1.812
C -3.556 0.810 -1.128
H 3.706 0.362 -0.810
C 3.213 0.478 0.154
C 0.832 0.246 -0.336
H 2.225 -1.428 -0.272
SMILES: CC(=O)N(C)[C@@]1(C#N)CC[C@@H]2CCN[C@@]21/C=N/O

36
C12H18N4O2
N -0.151 0.047 1.712
H 1.850 -0.104 -3.135
C -1.995 -0.538 0.099
C -0.837 0.442 -1.776
H -2.982 0.012 -1.766
H -2.539 -1.396 0.489
H 1.159 1.970 -0.867
O 2.588 -0.575 0.454
H -0.347 -1.413 3.227
H 0.706 -0.047 3.610
C 0.393 -0.722 2.825
N 0.032 -3.194 0.788
H -1.048 1.486 -1.557
C 1.321 0.949 -0.546
H -1.055 -0.265 -3.817
H 0.962 -1.518 -3.712
H -1.933 -1.404 -1.878
H 1.637 -1.575 -1.268
C 0.931 -0.688 -3.009
C -0.300 0.216 -3.197
C -0.480 -0.640 0.450
H -0.461 3.114 2.976
C 0.267 -0.091 -0.842
O -0.810 2.011 0.821
N 0.778 -1.199 -1.648
H -0.026 1.151 -3.682
H 0.935 2.086 3.333
H 1.259 -1.287 2.494
C -0.394 1.384 1.789
H 3.475 -0.575 0.823
C -0.158 -2.067 0.617
H -2.383 0.367 0.557
C -0.129 2.089 3.098
C -2.046 -0.422 -1.418
H -0.665 1.629 3.926
N 2.445 0.767 0.028
SMILES: CC(=O)N(C)[C@@]1(C#N)CC[C@@H]2CCN[C@@]21/C=N\O

36
C12H18N4O2
C 1.481 -1.216 -1.261
H 1.168 0.558 3.893
C -0.224 1.978 1.785
H 1.319 -1.506 -2.300
H -0.514 -3.471 -0.095
C 1.707 0.319 -1.147
C -1.054 -0.009 -2.031
N -2.300 -0.040 -2.287
C -1.938 -1.855 0.335
H 2.338 -1.761 -0.877
C -0.592 -0.171 -0.600
H 1.857 2.085 3.346
H -1.892 -2.207 1.365
O -2.531 0.123 -3.656
H -1.163 1.941 1.246
O 2.512 -0.320 1.372
H -0.342 0.138 -2.839
C 1.762 0.530 1.827
H -2.929 -2.079 -0.058
C 0.167 2.226 -0.876
H 2.904 0.666 3.586
H 1.675 0.789 -2.130
H -0.420 1.627 2.791
H -1.140 -2.663 -1.539
H -3.489 0.111 -3.712
H 0.568 -1.401 0.632
C 1.929 1.004 3.253
H 2.654 0.575 -0.690
N 0.735 1.097 1.120
C 0.512 0.905 -0.317
H 0.130 3.010 1.814
C 0.243 -1.436 -0.410
C -0.819 -2.512 -0.507
N -0.109 3.254 -1.328
N -1.688 -0.377 0.319
H -2.517 0.089 -0.027
SMILES: CC(=O)N(C)[C@@]1(C#N)CC[C@@H]2CCN[C@]21/C=N/O